Acidities (computed, isolated molecules, 298.15 K, machine-learned potential, ±0.02 eV)

C=CC(N)C(=O)NCF

ion formed	atom	deprotonation enthalpy (eV)
C=CC(N)C(=O)[N-]CF	N	15.118
C=C[C-](N)C(=O)NCF	C	15.198
C=CC([NH-])C(=O)NCF	N	16.114

CC(=O)NCC=NC[N+](=O)[O-]

ion formed	atom	deprotonation enthalpy (eV)
CC(=O)NCC=N[CH-][N+](=O)[O-]	C	14.486
CC(=O)[N-]CC=NC[N+](=O)[O-]	N	14.994
[CH2-]C(=O)NCC=NC[N+](=O)[O-]	C	15.840

N#Cc1cccc(NCS)c1

ion formed	atom	deprotonation enthalpy (eV)
N#Cc1cccc(NC[S-])c1	S	14.627
N#Cc1cccc([N-]CS)c1	N	14.973